Reaction energies, calculated (gas phase, 298.15 K, from a machine-learned potential, ±0.04 eV)

{"reaction": "ClC1CC1c1ccc(-c2ccccc2)nn1 + hydrogen chloride (Cl) → c1ccc(-c2ccc(C3CC3)nn2)cc1 + chlorine (ClCl)", "type": "reverse of the chlorination of a saturated carbon", "reaction_enthalpy_ev": 1.277}
{"reaction": "CC(C)c1ccc(-c2ccccc2)nn1 → c1ccc(-c2ccc(C3CC3)nn2)cc1 + hydrogen ([H][H])", "type": "reverse of the opening of the three-membered ring with hydrogen", "reaction_enthalpy_ev": 1.596}